# Bond strengths (computed, isolated molecules, 298.15 K, from a machine-learned potential, ±2 kJ/mol)

## COCNS(=O)(=O)CCO

| bond | radicals formed | bond dissociation enthalpy (kJ/mol) |
| --- | --- | --- |
| C-O | [CH3] + [O]CNS(=O)(=O)CCO | 353.6 |
| C-O | C[O] + [CH2]NS(=O)(=O)CCO | 356.2 |
| C-N | [CH2]OC + [NH]S(=O)(=O)CCO | 373.5 |
| N-S | COC[NH] + O=[S](=O)CCO | 316.9 |
| C-S | COCN[S](=O)=O + [CH2]CO | 321.3 |
| C-C | [CH2]S(=O)(=O)NCOC + [CH2]O | 379.0 |
| C-O | [CH2]CS(=O)(=O)NCOC + [OH] | 399.4 |
| C-H | [CH2]OCNS(=O)(=O)CCO + [H] | 406.9 |
| C-H | CO[CH]NS(=O)(=O)CCO + [H] | 399.8 |
| N-H | COC[N]S(=O)(=O)CCO + [H] | 437.0 |
| C-H | COCNS(=O)(=O)[CH]CO + [H] | 419.8 |
| C-H | COCNS(=O)(=O)C[CH]O + [H] | 386.1 |
| O-H | COCNS(=O)(=O)CC[O] + [H] | 450.2 |

## COCNS(=O)(=O)CCl

| bond | radicals formed | bond dissociation enthalpy (kJ/mol) |
| --- | --- | --- |
| C-O | [CH3] + [O]CNS(=O)(=O)CCl | 355.7 |
| C-O | C[O] + [CH2]NS(=O)(=O)CCl | 359.2 |
| C-N | [CH2]OC + [NH]S(=O)(=O)CCl | 386.6 |
| N-S | COC[NH] + O=[S](=O)CCl | 329.1 |
| C-S | COCN[S](=O)=O + [CH2]Cl | 292.6 |
| C-Cl | [CH2]S(=O)(=O)NCOC + [Cl] | 347.6 |
| C-H | [CH2]OCNS(=O)(=O)CCl + [H] | 408.6 |
| C-H | CO[CH]NS(=O)(=O)CCl + [H] | 402.7 |
| N-H | COC[N]S(=O)(=O)CCl + [H] | 441.9 |
| C-H | COCNS(=O)(=O)[CH]Cl + [H] | 413.1 |